# Calculated bonds broken and formed (gas phase, 298.15 K, bond dissociation enthalpies in kJ/mol, ±3 kJ/mol)

COP(=O)(OC)Oc1cccc(C[N+](=O)[O-])c1 + water, O -> COP(=O)(OC)Oc1cccc(CO)c1 + O=[NH+][O-]; broken C-N in COP(=O)(OC)Oc1cccc(C[N+](=O)[O-])c1 203, O-H in water, O 496; formed C-O in COP(=O)(OC)Oc1cccc(CO)c1 341, N-H in O=[NH+][O-] 294; ΔH 699 - 635 = 64 kJ/mol

COP(=O)(OC)c1cccc(C)c1 + hydrogen sulfide, S -> methanethiol, CS + COP(=O)(O)c1cccc(C)c1; broken C-O in COP(=O)(OC)c1cccc(C)c1 378, S-H in hydrogen sulfide, S 380; formed C-S in methanethiol, CS 311, O-H in COP(=O)(O)c1cccc(C)c1 477; ΔH 758 - 788 = -30 kJ/mol